Conformers (computed, isolated molecules, atoms numbered as in the SMILES, hydrogens last, ±0.4 kJ/mol):

**N#CC[C@@H]1C[N@]1CN**

conformer	shape	relative energy (kJ/mol)
1	C2-C3-C4-C5 147°; C5-N6-C7-N8 -163°; N6-C7-N8-H16 -53°	0.0
2	C2-C3-C4-C5 -92°; C5-N6-C7-N8 95°; N6-C7-N8-H16 -65°	4.6
3	C2-C3-C4-C5 -90°; C5-N6-C7-N8 -147°; N6-C7-N8-H16 -59°	4.9
4	C2-C3-C4-C5 145°; C5-N6-C7-N8 85°; N6-C7-N8-H16 62°	8.8

**Cc1cccc(C(C)C)c1Cl**

conformer	shape	relative energy (kJ/mol)
1	C5-C6-C7-C8 97°	0.0
2	C5-C6-C7-C8 -116°	8.0

**O=C(O)CC(=O)CB(O)O**

conformer	shape	relative energy (kJ/mol)
1	O1-C2-O3-H11 -1°; O1-C2-C4-C5 -2°; C2-C4-C5-O6 113°; C4-C5-C7-B8 128°; C5-C7-B8-O9 31°; hydrogen bond O9-H···O6 2.01 Å	0.0
2	O1-C2-O3-H11 0°; O1-C2-C4-C5 83°; C2-C4-C5-O6 115°; C4-C5-C7-B8 151°; C5-C7-B8-O9 -162°; hydrogen bond O10-H···O6 1.93 Å	3.3
3	O1-C2-O3-H11 -177°; O1-C2-C4-C5 165°; C2-C4-C5-O6 18°; C4-C5-C7-B8 83°; C5-C7-B8-O9 154°; hydrogen bond O3-H···O6 1.73 Å	11.2

**CS(=O)(=O)[C@@H](CCN)N=O**

conformer	shape	relative energy (kJ/mol)
1	C1-S2-C5-C6 180°; S2-C5-C6-C7 -172°; C5-C6-C7-N8 60°; C6-C7-N8-H19 -173°; S2-C5-N9-O10 97°	0.0
2	C1-S2-C5-C6 -72°; S2-C5-C6-C7 -155°; C5-C6-C7-N8 58°; C6-C7-N8-H19 -170°; S2-C5-N9-O10 -131°	4.5
3	C1-S2-C5-C6 -173°; S2-C5-C6-C7 -179°; C5-C6-C7-N8 55°; C6-C7-N8-H19 158°; S2-C5-N9-O10 139°	4.6
4	C1-S2-C5-C6 -173°; S2-C5-C6-C7 -170°; C5-C6-C7-N8 -180°; C6-C7-N8-H19 -67°; S2-C5-N9-O10 117°	7.7
5	C1-S2-C5-C6 -54°; S2-C5-C6-C7 -65°; C5-C6-C7-N8 -176°; C6-C7-N8-H19 -172°; S2-C5-N9-O10 128°	7.8

**c1ccc2cc3c(cc2c1)CCSC3**

conformer	shape	relative energy (kJ/mol)
1	differs in other angles	0.0
2	differs in other angles	2.0

**C=C(/C=C/CCl)c1ccc([N+](=O)[O-])cc1**

conformer	shape	relative energy (kJ/mol)
1	C1-C2-C3-C4 -170°; C3-C4-C5-Cl6 116°; C1-C2-C7-C8 51°; C9-C10-N11-O12 1°	0.0
2	C1-C2-C3-C4 180°; C3-C4-C5-Cl6 0°; C1-C2-C7-C8 91°; C9-C10-N11-O12 -180°	5.4
3	C1-C2-C3-C4 -40°; C3-C4-C5-Cl6 118°; C1-C2-C7-C8 -33°; C9-C10-N11-O12 -180°	6.1
4	C1-C2-C3-C4 40°; C3-C4-C5-Cl6 115°; C1-C2-C7-C8 32°; C9-C10-N11-O12 0°	6.6